# Conformers (calculated, gas phase, atoms numbered as in the SMILES, hydrogens last, from a machine-learned potential, ±0.004 eV)

## COC(=O)[C@@H]1CC[C@H]1OC(C)=O

| conformer | shape | energy above the lowest (eV) |
| --- | --- | --- |
| 1 | C1-O2-C3-O4 -5°; O2-C3-C5-C6 55°; C7-C8-O9-C10 178°; C8-O9-C10-C11 180° | 0.000 |
| 2 | C1-O2-C3-O4 0°; O2-C3-C5-C6 -112°; C7-C8-O9-C10 -76°; C8-O9-C10-C11 -179° | 0.008 |
| 3 | C1-O2-C3-O4 -1°; O2-C3-C5-C6 -100°; C7-C8-O9-C10 -75°; C8-O9-C10-C11 -179° | 0.009 |
| 4 | C1-O2-C3-O4 0°; O2-C3-C5-C6 -125°; C7-C8-O9-C10 -75°; C8-O9-C10-C11 -179° | 0.010 |
| 5 | C1-O2-C3-O4 0°; O2-C3-C5-C6 57°; C7-C8-O9-C10 -78°; C8-O9-C10-C11 -179° | 0.041 |

## COC(=O)[C@@H]1CC[C@@H]1OC(F)(F)F

| conformer | shape | energy above the lowest (eV) |
| --- | --- | --- |
| 1 | C1-O2-C3-O4 3°; O2-C3-C5-C6 -169°; C7-C8-O9-C10 157°; C8-O9-C10-F11 53° | 0.000 |
| 2 | C1-O2-C3-O4 3°; O2-C3-C5-C6 -166°; C7-C8-O9-C10 83°; C8-O9-C10-F11 62° | 0.018 |
| 3 | C1-O2-C3-O4 -3°; O2-C3-C5-C6 25°; C7-C8-O9-C10 159°; C8-O9-C10-F11 52° | 0.065 |
| 4 | C1-O2-C3-O4 -3°; O2-C3-C5-C6 29°; C7-C8-O9-C10 83°; C8-O9-C10-F11 -179° | 0.077 |